Calculated positions (Å) and forces (meV/Å, ±9), a distorted molecule. Atoms in the order of the SMILES, hydrogens last

C#C/C=C/C=C\C=C\CN

Energy above the relaxed shape: 7015 meV

atom x y z Fx Fy Fz
C1 2.389 -1.728 4.497 -7995 13422 -7804
C2 1.623 -0.661 3.978 6396 -9054 4165
C3 1.016 0.368 3.199 4838 1164 14292
C4 0.602 0.181 2.111 -4827 1578 -14587
C5 -0.066 1.449 1.337 3532 -6584 4110
C6 -0.594 1.261 0.208 -3904 6375 -3941
C7 -0.469 0.315 -0.751 -3425 -1856 -5304
C8 -1.230 0.358 -1.976 2378 880 926
C9 -0.992 -0.735 -3.080 -6880 354 4456
N10 -0.400 -0.216 -4.161 -3305 -3223 -7451
H11 2.684 -2.460 5.020 2083 -5119 3769
H12 0.916 1.206 3.885 -400 659 -818
H13 0.876 -0.709 1.547 -543 138 77
H14 -0.298 2.196 1.939 -683 3389 2472
H15 -1.209 2.281 -0.161 1407 -2695 665
H16 -0.090 -0.623 -0.474 972 -1190 12
H17 -1.744 1.361 -2.333 1033 -2187 907
H18 -2.167 -1.154 -3.288 2806 1374 -85
H19 -0.649 -1.600 -2.632 1550 -1760 1102
H20 0.535 -0.101 -4.121 3716 284 421
H21 -0.593 -1.183 -4.990 1248 4051 2617